Conformers of Cc1c(CCO)oc(B(O)O)c1CCO (computed, gas phase, atoms numbered as in the SMILES, hydrogens last, ±0.1 kcal/mol)

| conformer | shape | ΔE (kcal/mol) |
| --- | --- | --- |
| 1 | C2-C3-C4-C5 -96°; C3-C4-C5-O6 67°; C4-C5-O6-H23 -177°; O7-C8-B9-O10 -157°; C8-B9-O10-H24 13°; hydrogen bond O10-H···O15 1.91 Å | 0.00 |
| 2 | C2-C3-C4-C5 -97°; C3-C4-C5-O6 65°; C4-C5-O6-H23 -175°; O7-C8-B9-O10 1°; C8-B9-O10-H24 0° | 0.89 |
| 3 | C2-C3-C4-C5 -100°; C3-C4-C5-O6 -176°; C4-C5-O6-H23 -67°; O7-C8-B9-O10 -19°; C8-B9-O10-H24 0°; hydrogen bond O11-H···O15 1.95 Å | 1.09 |
| 4 | C2-C3-C4-C5 -101°; C3-C4-C5-O6 -178°; C4-C5-O6-H23 -180°; O7-C8-B9-O10 -177°; C8-B9-O10-H24 -179° | 1.78 |
| 5 | C2-C3-C4-C5 98°; C3-C4-C5-O6 -64°; C4-C5-O6-H23 -71°; O7-C8-B9-O10 1°; C8-B9-O10-H24 0° | 5.00 |